## Conformers, calculated (gas phase, atoms numbered as in the SMILES, hydrogens last, machine-learned potential, ±0.004 eV)

### CCCN(C)C(=O)CCc1ccccc1

conformer	shape	relative energy (eV)
1	C1-C2-C3-N4 -65°; C2-C3-N4-C5 -70°; C3-N4-C6-O7 -176°; N4-C6-C8-C9 -150°; C6-C8-C9-C10 72°	0.000
2	C1-C2-C3-N4 -179°; C2-C3-N4-C5 80°; C3-N4-C6-O7 -1°; N4-C6-C8-C9 107°; C6-C8-C9-C10 -65°	0.021
3	C1-C2-C3-N4 -179°; C2-C3-N4-C5 -80°; C3-N4-C6-O7 8°; N4-C6-C8-C9 161°; C6-C8-C9-C10 -74°	0.039
4	C1-C2-C3-N4 179°; C2-C3-N4-C5 -89°; C3-N4-C6-O7 0°; N4-C6-C8-C9 -163°; C6-C8-C9-C10 77°	0.046
5	C1-C2-C3-N4 179°; C2-C3-N4-C5 80°; C3-N4-C6-O7 -6°; N4-C6-C8-C9 180°; C6-C8-C9-C10 179°	0.054

### F[C@H]1C[C@@H]1/C=C/C1CC1

conformer	shape	relative energy (eV)
1	C3-C4-C5-C6 19°; C5-C6-C7-C8 -21°	0.000
2	C3-C4-C5-C6 15°; C5-C6-C7-C8 22°	0.000

### CC(=O)C/C=C/CC(F)(F)F

conformer	shape	relative energy (eV)
1	C1-C2-C4-C5 173°; C2-C4-C5-C6 -125°; C5-C6-C7-C8 120°; C6-C7-C8-F9 59°	0.000
2	C1-C2-C4-C5 83°; C2-C4-C5-C6 -117°; C5-C6-C7-C8 -120°; C6-C7-C8-F9 61°	0.007
3	C1-C2-C4-C5 162°; C2-C4-C5-C6 -131°; C5-C6-C7-C8 -121°; C6-C7-C8-F9 -59°	0.012
4	C1-C2-C4-C5 -91°; C2-C4-C5-C6 114°; C5-C6-C7-C8 -119°; C6-C7-C8-F9 -178°	0.019
5	C1-C2-C4-C5 -82°; C2-C4-C5-C6 -17°; C5-C6-C7-C8 -116°; C6-C7-C8-F9 62°	0.045

### CC(=O)C/C=C\CC(F)(F)F

conformer	shape	relative energy (eV)
1	C1-C2-C4-C5 -77°; C2-C4-C5-C6 -80°; C5-C6-C7-C8 -109°; C6-C7-C8-F9 63°	0.000
2	C1-C2-C4-C5 -82°; C2-C4-C5-C6 121°; C5-C6-C7-C8 -114°; C6-C7-C8-F9 63°	0.005
3	C1-C2-C4-C5 -69°; C2-C4-C5-C6 -71°; C5-C6-C7-C8 120°; C6-C7-C8-F9 -60°	0.010
4	C1-C2-C4-C5 178°; C2-C4-C5-C6 -142°; C5-C6-C7-C8 -92°; C6-C7-C8-F9 -177°	0.010
5	C1-C2-C4-C5 -165°; C2-C4-C5-C6 134°; C5-C6-C7-C8 -95°; C6-C7-C8-F9 63°	0.014

### CN(C)[C@H]1CC[C@H]2S[C@H]21

conformer	shape	relative energy (eV)
1	C1-N2-C4-C5 -176°	0.000
2	C1-N2-C4-C5 165°	0.045

### C[Si](C)(C)CCCC1CCC1

conformer	shape	relative energy (eV)
1	C1-Si2-C5-C6 60°; Si2-C5-C6-C7 179°; C5-C6-C7-C8 -180°; C6-C7-C8-C9 -174°	0.000
2	C1-Si2-C5-C6 58°; Si2-C5-C6-C7 -178°; C5-C6-C7-C8 -64°; C6-C7-C8-C9 -169°	0.013
3	C1-Si2-C5-C6 160°; Si2-C5-C6-C7 61°; C5-C6-C7-C8 59°; C6-C7-C8-C9 63°	0.034
4	C1-Si2-C5-C6 -61°; Si2-C5-C6-C7 -180°; C5-C6-C7-C8 180°; C6-C7-C8-C9 174°	0.034
5	C1-Si2-C5-C6 81°; Si2-C5-C6-C7 -65°; C5-C6-C7-C8 -178°; C6-C7-C8-C9 -69°	0.035